Bonds broken and formed (computed, isolated molecules, 298.15 K, bond dissociation enthalpies in kJ/mol, machine-learned potential, ±2 kJ/mol):

C=CCOC(=O)Cc1ccccc1 + [H][H] → O=C(O)Cc1ccccc1 + C=CC
Broken: O-C in C=CCOC(=O)Cc1ccccc1 312.0, H-H in [H][H] 435.4
Formed: O-H in O=C(O)Cc1ccccc1 456.6, C-H in C=CC 365.6
ΔH = 747.4 - 822.2 = -74.8 kJ/mol

C#CC(C=C)OC=N + ClCl → C=CC(Cl)OC=N + C#CCl
Broken: C-C in C#CC(C=C)OC=N 439.6, Cl-Cl in ClCl 242.0
Formed: C-Cl in C=CC(Cl)OC=N 284.3, C-Cl in C#CCl 458.6
ΔH = 681.6 - 742.9 = -61.3 kJ/mol

C#CCC(C=C)OC=N + F → C=CC(F)OC=N + C#CC
Broken: C-C in C#CCC(C=C)OC=N 264.1, F-H in F 570.3
Formed: C-F in C=CC(F)OC=N 423.0, C-H in C#CC 382.9
ΔH = 834.4 - 805.9 = 28.5 kJ/mol

C=CC(Br)OC=N + C → C=CC(C)Br + N=CO
Broken: C-O in C=CC(Br)OC=N 277.0, C-H in C 438.0
Formed: C-C in C=CC(C)Br 319.2, O-H in N=CO 428.6
ΔH = 715.0 - 747.8 = -32.8 kJ/mol

C=CC(C=C)OC=N + S → C=CS + C=CCOC=N
Broken: C-C in C=CC(C=C)OC=N 349.8, S-H in S 380.5
Formed: C-S in C=CS 360.7, C-H in C=CCOC=N 348.6
ΔH = 730.3 - 709.3 = 21.0 kJ/mol